## Conformers, computed (gas phase, atoms numbered as in the SMILES, hydrogens last, ±0.1 kcal/mol)

### O=C(N[C@@H]1C[C@@H](Cl)OS[C@H](F)C1)c1nncnc1NO

| conformer | shape | ΔE (kcal/mol) |
| --- | --- | --- |
| 1 | O1-C2-N3-C4 -1°; C2-N3-C4-C5 -77°; O1-C2-C13-N14 178°; N17-C18-N19-O20 -3°; C18-N19-O20-H31 1°; hydrogen bond N19-H···O1 1.98 Å; hydrogen bond O20-H···N17 2.01 Å | 0.00 |
| 2 | O1-C2-N3-C4 -2°; C2-N3-C4-C5 65°; O1-C2-C13-N14 -179°; N17-C18-N19-O20 0°; C18-N19-O20-H31 0°; hydrogen bond N19-H···O1 1.98 Å; hydrogen bond O20-H···N17 2.01 Å | 1.44 |
| 3 | O1-C2-N3-C4 -4°; C2-N3-C4-C5 -85°; O1-C2-C13-N14 177°; N17-C18-N19-O20 -3°; C18-N19-O20-H31 2°; hydrogen bond N19-H···O1 1.97 Å; hydrogen bond O20-H···N17 2.01 Å | 3.13 |
| 4 | O1-C2-N3-C4 -2°; C2-N3-C4-C5 -75°; O1-C2-C13-N14 165°; N17-C18-N19-O20 149°; C18-N19-O20-H31 73°; hydrogen bond O20-H···O1 1.70 Å | 3.20 |

### O=C(N[C@@H]1C[C@H](Cl)OS[C@@H](F)C1)c1nncnc1NO

| conformer | shape | ΔE (kcal/mol) |
| --- | --- | --- |
| 1 | O1-C2-N3-C4 0°; C2-N3-C4-C5 -73°; O1-C2-C13-N14 178°; N17-C18-N19-O20 -3°; C18-N19-O20-H31 2°; hydrogen bond N19-H···O1 1.97 Å; hydrogen bond O20-H···N17 2.01 Å | 0.00 |
| 2 | O1-C2-N3-C4 2°; C2-N3-C4-C5 -158°; O1-C2-C13-N14 -178°; N17-C18-N19-O20 2°; C18-N19-O20-H31 -2°; hydrogen bond N19-H···O1 1.97 Å; hydrogen bond O20-H···N17 2.01 Å | 0.93 |
| 3 | O1-C2-N3-C4 -3°; C2-N3-C4-C5 58°; O1-C2-C13-N14 177°; N17-C18-N19-O20 -4°; C18-N19-O20-H31 3°; hydrogen bond N19-H···O1 1.97 Å; hydrogen bond O20-H···N17 2.00 Å | 1.01 |
| 4 | O1-C2-N3-C4 3°; C2-N3-C4-C5 -130°; O1-C2-C13-N14 -178°; N17-C18-N19-O20 4°; C18-N19-O20-H31 -3°; hydrogen bond N19-H···O1 1.97 Å; hydrogen bond O20-H···N17 2.01 Å | 1.14 |
| 5 | O1-C2-N3-C4 -1°; C2-N3-C4-C5 -155°; O1-C2-C13-N14 -179°; N17-C18-N19-O20 0°; C18-N19-O20-H31 0°; hydrogen bond N19-H···O1 1.98 Å; hydrogen bond O20-H···N17 2.01 Å | 1.61 |

### O=C(N[C@H]1C[C@@H](Cl)OS[C@@H](F)C1)c1nncnc1NO

| conformer | shape | ΔE (kcal/mol) |
| --- | --- | --- |
| 1 | O1-C2-N3-C4 5°; C2-N3-C4-C5 88°; O1-C2-C13-N14 -176°; N17-C18-N19-O20 5°; C18-N19-O20-H31 -3°; hydrogen bond N19-H···O1 1.96 Å; hydrogen bond O20-H···N17 2.00 Å | 0.00 |
| 2 | O1-C2-N3-C4 -4°; C2-N3-C4-C5 147°; O1-C2-C13-N14 177°; N17-C18-N19-O20 -4°; C18-N19-O20-H31 3°; hydrogen bond N19-H···O1 1.96 Å; hydrogen bond O20-H···N17 2.00 Å | 0.44 |
| 3 | O1-C2-N3-C4 2°; C2-N3-C4-C5 74°; O1-C2-C13-N14 -178°; N17-C18-N19-O20 2°; C18-N19-O20-H31 -2°; hydrogen bond N19-H···O1 1.98 Å; hydrogen bond O20-H···N17 2.01 Å | 2.22 |
| 4 | O1-C2-N3-C4 -4°; C2-N3-C4-C5 147°; O1-C2-C13-N14 177°; N17-C18-N19-O20 -6°; C18-N19-O20-H31 4°; hydrogen bond N19-H···O1 1.97 Å; hydrogen bond O20-H···N17 2.00 Å | 3.12 |
| 5 | O1-C2-N3-C4 2°; C2-N3-C4-C5 93°; O1-C2-C13-N14 166°; N17-C18-N19-O20 148°; C18-N19-O20-H31 72°; hydrogen bond O20-H···O1 1.69 Å | 3.40 |

### O=C(N[C@H]1C[C@@H](F)C1)c1cncnn1

| conformer | shape | ΔE (kcal/mol) |
| --- | --- | --- |
| 1 | O1-C2-N3-C4 0°; C2-N3-C4-C5 110°; O1-C2-C9-C10 -1° | 0.00 |
| 2 | O1-C2-N3-C4 -175°; C2-N3-C4-C5 157°; O1-C2-C9-C10 25° | 6.43 |
| 3 | O1-C2-N3-C4 -172°; C2-N3-C4-C5 68°; O1-C2-C9-C10 12° | 6.88 |

### O=C(N[C@@H]1C[C@@H](F)C[C@@H]1Cl)N1CS[C@H](Cc2ccncc2)C1

| conformer | shape | ΔE (kcal/mol) |
| --- | --- | --- |
| 1 | O1-C2-N3-C4 13°; C2-N3-C4-C5 -174°; O1-C2-N11-C12 170°; S13-C14-C15-C16 64°; C14-C15-C16-C17 79° | 0.00 |
| 2 | O1-C2-N3-C4 13°; C2-N3-C4-C5 -172°; O1-C2-N11-C12 168°; S13-C14-C15-C16 178°; C14-C15-C16-C17 100° | 0.03 |
| 3 | O1-C2-N3-C4 12°; C2-N3-C4-C5 -171°; O1-C2-N11-C12 -4°; S13-C14-C15-C16 64°; C14-C15-C16-C17 -100° | 0.09 |
| 4 | O1-C2-N3-C4 13°; C2-N3-C4-C5 -138°; O1-C2-N11-C12 171°; S13-C14-C15-C16 -62°; C14-C15-C16-C17 86° | 0.27 |
| 5 | O1-C2-N3-C4 16°; C2-N3-C4-C5 -167°; O1-C2-N11-C12 10°; S13-C14-C15-C16 67°; C14-C15-C16-C17 -93° | 0.32 |

### O=C(N[C@@H]1C[C@@H](F)C[C@H]1Cl)N1CS[C@@H](Cc2ccncc2)C1

| conformer | shape | ΔE (kcal/mol) |
| --- | --- | --- |
| 1 | O1-C2-N3-C4 -10°; C2-N3-C4-C5 64°; O1-C2-N11-C12 8°; S13-C14-C15-C16 -64°; C14-C15-C16-C17 -76° | 0.00 |
| 2 | O1-C2-N3-C4 14°; C2-N3-C4-C5 -73°; O1-C2-N11-C12 10°; S13-C14-C15-C16 177°; C14-C15-C16-C17 73° | 0.23 |
| 3 | O1-C2-N3-C4 -10°; C2-N3-C4-C5 63°; O1-C2-N11-C12 -169°; S13-C14-C15-C16 180°; C14-C15-C16-C17 -101° | 0.52 |
| 4 | O1-C2-N3-C4 -11°; C2-N3-C4-C5 65°; O1-C2-N11-C12 -166°; S13-C14-C15-C16 59°; C14-C15-C16-C17 91° | 1.10 |